# Computed geometry and vibrations of CN[C@@H](C(N)=O)[P@@](C)c1cccc(P(C)C)c1, C12H20N2OP2 (gas phase, Å, at the energy minimum)

Frequencies (harmonic, cm-1): 31, 38, 47, 51, 104, 108, 129, 143, 171, 174, 191, 206, 225, 232, 235, 248, 262, 268, 287, 314, 327, 349, 371, 394, 412, 428, 446, 520, 544, 580, 599, 667, 682, 688, 710, 726, 729, 779, 789, 799, 823, 832, 882, 904, 913, 915, 922, 924, 935, 969, 996, 1010, 1012, 1102, 1104, 1126, 1143, 1154, 1164, 1172, 1194, 1238, 1293, 1314, 1319, 1323, 1331, 1354, 1377, 1415, 1459, 1463, 1468, 1471, 1478, 1482, 1485, 1489, 1506, 1507, 1525, 1593, 1606, 1621, 1740, 2977, 2992, 3014, 3025, 3037, 3088, 3104, 3113, 3123, 3126, 3126, 3130, 3139, 3171, 3176, 3185, 3198, 3522, 3570, 3713
Zero-point energy: 805.0 kJ/mol
Entropy at 298.15 K (vibrations below 60 cm^-1 counted as 60): 598.7 J/(mol K)
Rotational constants (GHz): 0.639, 0.250, 0.236

37
CN[C@@H](C(N)=O)[P@@](C)c1cccc(P(C)C)c1
H 1.575 -0.988 -0.415
H -1.410 1.703 0.595
P 0.499 1.025 -2.354
N -0.527 1.603 1.065
H -1.066 -3.552 2.643
H -1.184 3.049 -2.154
P 0.991 -3.091 1.359
C 0.597 1.806 0.341
C 0.521 -1.185 -0.565
H 2.810 1.516 -2.783
H 1.207 3.050 -1.253
H -1.935 4.804 -0.791
C -2.176 -1.703 -0.934
C -0.086 -2.201 0.181
C 2.298 0.700 -2.273
H -0.575 -4.939 1.640
O 1.718 1.534 0.747
C 0.367 2.372 -1.047
C -0.216 -4.127 2.271
H -0.821 4.290 0.476
C -1.444 -2.456 -0.018
H -2.137 -0.093 -2.354
H 0.242 -1.410 2.987
H -0.184 5.006 -1.011
C 1.205 -1.739 2.591
H 0.303 -4.571 3.120
H 1.826 -2.095 3.413
H 2.668 0.640 -1.251
H 1.707 -0.891 2.124
H -0.452 1.040 1.893
H -1.939 -3.242 0.534
H -3.225 -1.917 -1.088
H 2.512 -0.224 -2.809
C -0.207 -0.400 -1.458
C -0.963 4.353 -0.602
C -1.566 -0.679 -1.646
N -0.934 3.011 -1.174